**Conformers (calculated, gas phase, atoms numbered as in the SMILES, hydrogens last, ±0.004 eV)**

**CSc1ccc(/C=C/c2cccnc2)cc1**

conformer: shape | ΔE (eV)
1: C1-S2-C3-C4 -1°; C5-C6-C7-C8 179°; C7-C8-C9-C10 3° | 0.000
2: C1-S2-C3-C4 180°; C5-C6-C7-C8 171°; C7-C8-C9-C10 160° | 0.023
3: C1-S2-C3-C4 -66°; C5-C6-C7-C8 165°; C7-C8-C9-C10 163° | 0.071

**CSc1ccc(/C=C\c2cccnc2)cc1**

1: C1-S2-C3-C4 -2°; C5-C6-C7-C8 -142°; C7-C8-C9-C10 37° | 0.000
2: C1-S2-C3-C4 0°; C5-C6-C7-C8 38°; C7-C8-C9-C10 40° | 0.000
3: C1-S2-C3-C4 3°; C5-C6-C7-C8 -39°; C7-C8-C9-C10 143° | 0.012
4: C1-S2-C3-C4 177°; C5-C6-C7-C8 -149°; C7-C8-C9-C10 -139° | 0.012

**C=COC/C=C\Oc1ccccc1**

1: C1-C2-O3-C4 2°; C2-O3-C4-C5 78°; O3-C4-C5-C6 -125°; C5-C6-O7-C8 148°; C6-O7-C8-C9 151° | 0.000
2: C1-C2-O3-C4 -1°; C2-O3-C4-C5 180°; O3-C4-C5-C6 -141°; C5-C6-O7-C8 150°; C6-O7-C8-C9 -30° | 0.023
3: C1-C2-O3-C4 -1°; C2-O3-C4-C5 -77°; O3-C4-C5-C6 126°; C5-C6-O7-C8 156°; C6-O7-C8-C9 152° | 0.024
4: C1-C2-O3-C4 -1°; C2-O3-C4-C5 180°; O3-C4-C5-C6 -129°; C5-C6-O7-C8 -151°; C6-O7-C8-C9 -155° | 0.038
5: C1-C2-O3-C4 171°; C2-O3-C4-C5 -71°; O3-C4-C5-C6 113°; C5-C6-O7-C8 -148°; C6-O7-C8-C9 28° | 0.080

**CN[C@@H](C(=O)O)c1ccc(F)cc1**

1: C1-N2-C3-C4 84°; N2-C3-C4-O5 -160°; C3-C4-O6-H19 -5°; N2-C3-C7-C8 118°; hydrogen bond O6-H···N2 1.92 Å | 0.000
2: C1-N2-C3-C4 158°; N2-C3-C4-O5 -8°; C3-C4-O6-H19 178°; N2-C3-C7-C8 142° | 0.001
3: C1-N2-C3-C4 -174°; N2-C3-C4-O5 35°; C3-C4-O6-H19 -176°; N2-C3-C7-C8 116° | 0.014
4: C1-N2-C3-C4 -83°; N2-C3-C4-O5 161°; C3-C4-O6-H19 5°; N2-C3-C7-C8 83°; hydrogen bond O6-H···N2 1.89 Å | 0.055
5: C1-N2-C3-C4 70°; N2-C3-C4-O5 23°; C3-C4-O6-H19 -176°; N2-C3-C7-C8 -51° | 0.056

**COC(=O)[C@@H]1CCC[C@H](C(F)(F)F)N1**

1: C1-O2-C3-O4 0°; O2-C3-C5-C6 -38°; C8-C9-C10-F11 64°; C3 on C5 equatorial; C10 on C9 equatorial | 0.000
2: C1-O2-C3-O4 1°; O2-C3-C5-C6 163°; C8-C9-C10-F11 -56°; C3 on C5 equatorial; C10 on C9 equatorial | 0.007
3: C1-O2-C3-O4 -1°; O2-C3-C5-C6 -87°; C8-C9-C10-F11 52°; C3 on C5 equatorial; C10 on C9 equatorial | 0.026
4: C1-O2-C3-O4 -2°; O2-C3-C5-C6 87°; C8-C9-C10-F11 173°; C3 on C5 equatorial; C10 on C9 equatorial | 0.063